Computed tautomeric equilibria (isolated molecules, 298.15 K, ±2 kJ/mol)

tautomer A: tautomer B | ΔH (A to B) (kJ/mol) | ΔG (A to B) (kJ/mol) | B at equilibrium (%)
N#Cc1ccc(C(=O)C2CC2)cc1: N#Cc1ccc(C(O)=C2CC2)cc1 | 85.2 | 84.2 | <1
CC(=O)NC1CN(C(F)(F)F)CCO1: CC(O)=NC1CN(C(F)(F)F)CCO1 | 39.7 | 44.7 | <1
CC(=O)NC1CN(C(F)(F)F)CCO1: C=C(O)NC1CN(C(F)(F)F)CCO1 | 97.1 | 102.3 | <1
CCc1cnn[nH]1: CCc1cn[nH]n1 | -16.3 | -16.0 | >99
CCc1cnn[nH]1: CCc1c[nH]nn1 | -2.0 | -1.8 | 67